Isomers, calculated (isolated molecules, 298.15 K)

**C8H11NO2 (±0.9 kJ/mol)**

isomer,ΔH relative to the lowest isomer listed (kJ/mol)
C#CC[C@H]1CC[C@H]([N+](=O)[O-])C1,0
C#CC[C@H]1CC[C@@H]([N+](=O)[O-])C1,2

**C6H3F3N2O2 (±2 kJ/mol)**

isomer,ΔH relative to the lowest isomer listed (kJ/mol)
O=Cc1cnc(OC(F)(F)F)cn1,0
O=[N+]([O-])c1ccc(C(F)(F)F)cn1,221

**C19H33NOS (±1.3 kJ/mol)**

isomer,ΔH relative to the lowest isomer listed (kJ/mol)
C=C[C@](C)(C1CCCC1)[C@]12CC[C@@H](OCC)C[C@H]1NCSC2,0
C=C[C@](C)(C1CCCC1)[C@]12CC[C@H](OCC)C[C@H]1NCSC2,4
C=C[C@](C)(C1CCCC1)[C@]12CC[C@@H](OCC)C[C@@H]1NCSC2,9
C=C[C@](C)(C1CCCC1)[C@]12CC[C@H](OCC)C[C@@H]1NCSC2,10

**C8H6BrFO (±2 kJ/mol)**

isomer,ΔH relative to the lowest isomer listed (kJ/mol)
O=C(Br)Cc1ccc(F)cc1,0
CC(=O)c1cc(F)cc(Br)c1,14
O=C(CBr)c1ccc(F)cc1,22
O=C(CBr)c1cccc(F)c1,25
O=C(CF)c1cccc(Br)c1,43
Fc1ccc([C@H]2O[C@@H]2Br)cc1,128

**C5H12N2O2S (±0.8 kJ/mol)**

isomer,ΔH relative to the lowest isomer listed (kJ/mol)
CS(=O)(=O)C/C=N/CCN,0
CS(=O)(=O)C/C=N\CCN,17

**C4H10N2O2S (±1.7 kJ/mol)**

isomer,ΔH relative to the lowest isomer listed (kJ/mol)
CC(=O)N[C@](N)(O)CS,0
OCCNC(=S)NCO,90

**C15H16N4O3S2 (±1.4 kJ/mol)**

isomer,ΔH relative to the lowest isomer listed (kJ/mol)
CC(=O)N(C(C)=O)[C@H]1CC[C@@H](Oc2c(S)ccc3nncnc23)S1,0
CC(=O)N(C(C)=O)[C@H]1CC[C@H](Oc2c(S)ccc3nncnc23)S1,6

**C13H18N2 (±3 kJ/mol)**

isomer,ΔH relative to the lowest isomer listed (kJ/mol)
C=CN1CCN(Cc2ccccc2)CC1,0
C=C[C@H](CN)N/C=C\c1ccc(C)cc1,2
C/N=C(\Cc1ccc(N)cc1)C1CCC1,8
C=C[C@H](N/C=C/c1ccncc1)C(C)C,9
C=C[C@H](N/C=C\CN)c1ccc(C)cc1,19
C=C[C@H](Cc1ccccc1)N/C=C\CN,22
C=C[C@H](N/C=C/C(C)C)c1ccncc1,25
C=CC/C=C/N(C)Cc1ccc(N)cc1,28